Bond dissociation enthalpy by substituent, computed (isolated molecules, 298.15 K, ±0.5 kcal/mol):

| substituent | molecule | product | bond dissociation enthalpy (kcal/mol) |
| --- | --- | --- | --- |
| methoxy | COc1ccc2ccc(N)cc2n1 | COc1ccc2ccc(N)[c]c2n1 + [H] | 115.5 |
| cyclopropyl | Nc1ccc2ccc(C3CC3)nc2c1 | Nc1[c]c2nc(C3CC3)ccc2cc1 + [H] | 115.6 |
| methyl | Cc1ccc2ccc(N)cc2n1 | Cc1ccc2ccc(N)[c]c2n1 + [H] | 115.7 |
| vinyl | C=Cc1ccc2ccc(N)cc2n1 | C=Cc1ccc2ccc(N)[c]c2n1 + [H] | 115.7 |
| ethynyl | C#Cc1ccc2ccc(N)cc2n1 | C#Cc1ccc2ccc(N)[c]c2n1 + [H] | 115.9 |
| methylsulfonyl | CS(=O)(=O)c1ccc2ccc(N)cc2n1 | CS(=O)(=O)c1ccc2ccc(N)[c]c2n1 + [H] | 116.0 |
| fluoro | Nc1ccc2ccc(F)nc2c1 | Nc1[c]c2nc(F)ccc2cc1 + [H] | 116.0 |
| nitro | Nc1ccc2ccc([N+](=O)[O-])nc2c1 | Nc1[c]c2nc([N+](=O)[O-])ccc2cc1 + [H] | 116.4 |